Geometry (computed, isolated molecules, Å, at the energy minimum):

29
C12H16S
H 3.6030 -0.9748 -0.9592
H -4.0807 2.1036 -0.7772
H 1.2415 -2.4035 -0.6233
C -0.7654 1.5798 -1.2530
C -1.3404 1.3095 1.0571
H 2.5476 -1.2886 1.9020
H -1.2713 -2.8341 -0.6807
C 1.2584 -1.6644 0.1792
H 1.3535 -0.1504 -1.4692
C 2.6283 -1.6651 0.8828
C 1.0627 0.9428 0.3617
H -2.3817 -2.2720 0.5804
H -1.0525 1.0741 2.0725
S -0.1405 -1.9613 1.2566
C -2.0909 1.8732 -1.5533
H 1.1703 0.7686 1.4343
C -3.0490 1.8800 -0.5453
C 3.0805 -0.5623 -0.0983
H -0.0283 1.5807 -2.0461
H -1.5866 -1.0875 -0.4692
H -2.3750 2.0965 -2.5723
H -3.4039 1.6104 1.5546
C -1.4663 -2.0420 0.0401
C 1.5943 -0.2572 -0.4121
H 3.1753 -2.6041 0.8941
C -0.3731 1.2837 0.0539
C -2.6676 1.6033 0.7629
H 1.6945 1.8008 0.1142
H 3.6636 0.2602 0.3127

Structure: CS[C@@H]1CC[C@@H]1Cc1ccccc1

24
C7H15NS
H -0.9126 3.5400 -0.3412
H 1.3179 1.4463 0.0656
H 1.8507 -1.7707 1.4818
H -1.0353 -2.7542 -0.5753
C -0.3001 -2.7433 0.2268
C -0.0418 1.0805 -1.7117
N -0.0789 -1.3816 0.6775
H 1.0092 -0.3350 2.1190
C -0.7410 3.2563 0.6954
C -0.5178 -0.3872 -1.6402
H -0.6830 -3.3397 1.0532
S -0.9176 1.4772 0.9211
H 0.2459 3.5921 1.0092
C 0.3905 -0.5630 -0.4110
C 0.3801 0.9742 -0.2264
H 0.8267 1.1947 -2.3597
H 0.4839 -1.9489 2.6034
H -1.5630 -0.4436 -1.3428
H -1.4925 3.7346 1.3190
C 0.8720 -1.3585 1.7751
H -0.3381 -1.0262 -2.5011
H -0.7815 1.8377 -1.9597
H 1.4015 -0.8663 -0.7370
H 0.6248 -3.2156 -0.1412

Structure: CS[C@@H]1CC[C@@H]1N(C)C

27
C11H14OS
H 0.8975 0.4341 2.9444
S -0.1036 -2.6067 -0.9361
H -2.5377 2.9986 2.6460
C -1.7843 2.3815 2.1791
C 0.1621 0.7886 0.9722
O 1.1403 -0.0235 0.4818
C 2.5207 -0.8609 -1.3850
C -0.7952 1.4266 0.1879
C -1.7611 2.2236 0.8017
C -1.4769 -2.0405 0.0835
H -2.0085 -2.9324 0.4071
C 1.2783 -0.1141 -0.9123
H 1.7419 -0.7240 -3.4422
H 2.7513 -1.6690 -0.6950
H 1.8253 -2.4070 -2.8850
H -0.8297 1.8471 4.0296
C 0.3958 -1.0854 -1.7488
H -1.1346 -1.4880 0.9531
H -2.5026 2.7159 0.1879
C 1.6766 -1.3761 -2.5737
H 3.4110 -0.2736 -1.5901
C 0.1441 0.9416 2.3593
H 1.2326 0.8830 -1.3604
H -2.1536 -1.4225 -0.5038
C -0.8246 1.7328 2.9548
H -0.4562 -0.6518 -2.2720
H -0.8091 1.3020 -0.8840

Structure: CS[C@@H]1CC[C@@H]1Oc1ccccc1

27
C12H13NS
C 0.8661 1.2154 0.2377
C 0.4189 2.3339 1.2020
H 1.3283 0.1397 -2.1798
H -0.5665 2.1378 1.6189
C 1.5596 0.5136 1.4586
C 1.5279 1.8833 2.1754
C 0.7580 -2.1298 1.3512
H 0.2506 -2.9426 1.8654
H -1.7670 0.6114 0.7388
C -1.4170 0.2233 -0.2056
H 2.4579 2.4254 2.0136
H 1.2984 1.8730 3.2385
C -2.2772 -0.5360 -0.9865
H 0.3079 -1.9914 0.3713
C -0.5303 -0.8114 -2.6351
C 0.3171 -0.0511 -1.8444
S 0.5659 -0.6641 2.3810
H 2.5351 0.0722 1.2583
H 1.8120 -2.3806 1.2473
C -2.7176 -1.8499 -3.0094
H -0.1942 -1.2119 -3.5803
H 0.4513 3.3516 0.8211
N -3.4270 -2.4906 -3.6637
H -3.2890 -0.7285 -0.6601
H 1.6704 1.5983 -0.3948
C -0.1054 0.4691 -0.6177
C -1.8340 -1.0600 -2.2017

Structure: CS[C@@H]1CC[C@@H]1c1ccc(C#N)cc1

27
C12H13NS
C 0.4027 1.9145 4.1346
N 0.5157 2.2425 5.2398
H 0.9164 -3.0106 0.3045
H -0.9688 -1.7137 -0.8334
H -0.6815 -0.7432 -3.7202
C -1.0071 0.3983 1.0475
H 1.8644 1.6690 -0.2066
C -1.2686 -0.8425 -2.8078
C 1.6609 -2.5225 -0.3214
H 2.5395 -3.1590 -0.3903
H -1.6322 0.5458 3.0969
C -1.4599 0.5241 -2.1142
H 2.1177 2.3816 2.1466
C -0.8715 0.7895 2.3697
C 1.2453 1.8262 1.8348
H -2.3296 0.5184 -1.4585
H 1.9449 -1.5695 0.1193
S 1.0294 -2.2983 -1.9953
H -2.1448 -1.4535 -3.0044
H -1.8879 -0.1558 0.7515
H -1.4837 1.4160 -2.7347
C 1.0966 1.4238 0.5151
C -0.1575 0.2571 -1.3185
H 0.6997 0.6013 -1.8987
C 0.2591 1.5067 2.7676
C -0.0260 0.7057 0.1003
C -0.3733 -1.2520 -1.6242

Structure: CS[C@@H]1CC[C@H]1c1ccc(C#N)cc1

26
C11H13FS
H -0.0092 -3.0884 0.3719
C 1.8185 1.1869 -1.1755
C 1.0359 0.5465 -0.0017
C 2.7439 -0.0494 -1.1806
H 1.2071 1.2285 -2.0761
H 3.5978 0.0943 -0.5193
C -0.4457 0.7139 0.1120
C 0.4986 -2.6487 1.2282
H 1.5135 0.8170 0.9415
C -1.2899 0.4380 -0.9665
S 2.1254 -2.0340 0.7512
F -4.5314 1.1010 0.4712
C -2.6688 0.5651 -0.8546
H -0.1118 -1.8521 1.6477
H -3.3283 0.3520 -1.6827
H -0.8709 0.1163 -1.9111
H 0.6530 -3.4161 1.9827
H 3.0856 -0.4414 -2.1346
C -2.4010 1.2655 1.4460
H 2.2643 2.1627 -0.9995
H -2.8528 1.5900 2.3715
C -3.1982 0.9768 0.3554
C 1.6207 -0.8179 -0.4608
H 0.9510 -1.2873 -1.1852
C -1.0229 1.1299 1.3117
H -0.3843 1.3506 2.1571

Structure: CS[C@@H]1CC[C@H]1c1ccc(F)cc1